**Binding of pairs of molecules, computed (isolated molecules, best geometry found, against the relaxed molecules far apart, machine-learned potential, ±0.004 eV)**

| pair | interaction energy (eV) |
| --- | --- |
| c1ccccc1 with NC=O | -0.193 |
| CC/C=C/Cl with CC(C)=O | -0.223 |
| CN(CN)N=O with O=c1cccc[nH]1 | -0.371 |
| C#CC[SiH2]C#C with C=C | -0.113 |
| COCCF with F | -0.418 |
| C=CC[SiH2]C[SiH3] with Cl | -0.151 |

18
c1ccccc1 and NC=O, interaction energy -0.193 eV
C 1.453 0.786 -0.365
C 1.573 0.160 0.872
C 0.583 0.331 1.836
C -0.525 1.127 1.562
C -0.644 1.753 0.325
C 0.345 1.583 -0.639
H 2.222 0.654 -1.114
H 2.432 -0.461 1.083
H 0.676 -0.156 2.797
H -1.294 1.259 2.311
H -1.506 2.369 0.111
H 0.252 2.068 -1.600
N -1.155 -1.767 -0.556
C -0.696 -2.070 -1.791
O -1.172 -2.912 -2.521
H -1.974 -2.237 -0.214
H -0.747 -1.022 -0.022
H 0.178 -1.465 -2.073

22
CC/C=C/Cl and CC(C)=O, interaction energy -0.223 eV
C 2.243 -0.692 -1.086
C 1.643 -1.439 0.094
C 1.113 -0.571 1.194
C 1.145 0.756 1.183
Cl 0.476 1.707 2.470
H 3.078 -0.061 -0.779
H 1.491 -0.067 -1.567
H 2.611 -1.396 -1.829
H 2.383 -2.119 0.524
H 0.820 -2.065 -0.258
H 0.664 -1.069 2.045
H 1.565 1.354 0.390
C -2.453 -0.208 0.646
C -1.671 0.105 -0.602
C -1.511 1.565 -0.939
O -1.202 -0.768 -1.302
H -2.553 -1.283 0.764
H -1.940 0.218 1.509
H -3.439 0.256 0.595
H -2.484 1.979 -1.209
H -0.824 1.683 -1.772
H -1.155 2.117 -0.069

25
CN(CN)N=O and O=c1cccc[nH]1, interaction energy -0.371 eV
C 1.203 2.023 0.780
N 1.546 1.556 -0.550
C 2.331 2.367 -1.467
N 1.452 3.134 -2.328
N 0.965 0.464 -0.981
O 1.160 0.186 -2.167
H 0.603 1.263 1.277
H 2.115 2.200 1.347
H 0.639 2.951 0.701
H 2.916 3.047 -0.854
H 2.997 1.685 -1.996
H 1.096 2.536 -3.062
H 1.963 3.889 -2.764
O -0.631 -0.272 2.333
C -1.167 -1.213 1.750
C -2.107 -2.142 2.336
C -2.652 -3.151 1.603
C -2.316 -3.331 0.233
C -1.431 -2.464 -0.322
N -0.888 -1.459 0.415
H -2.352 -1.990 3.375
H -3.354 -3.829 2.069
H -2.743 -4.125 -0.356
H -1.110 -2.513 -1.351
H -0.234 -0.812 -0.021